Computed conformers (gas phase, atoms numbered as in the SMILES, hydrogens last, ±0.1 kcal/mol)

CC(=O)OCOCOCc1ccncc1

| conformer | shape | relative energy (kcal/mol) |
| --- | --- | --- |
| 1 | C1-C2-O4-C5 171°; C2-O4-C5-O6 -68°; O4-C5-O6-C7 -48°; C5-O6-C7-O8 86°; O6-C7-O8-C9 64° | 0.00 |
| 2 | C1-C2-O4-C5 171°; C2-O4-C5-O6 -68°; O4-C5-O6-C7 -51°; C5-O6-C7-O8 85°; O6-C7-O8-C9 64° | 0.00 |
| 3 | C1-C2-O4-C5 -180°; C2-O4-C5-O6 -177°; O4-C5-O6-C7 -73°; C5-O6-C7-O8 -67°; O6-C7-O8-C9 -67° | 1.55 |
| 4 | C1-C2-O4-C5 179°; C2-O4-C5-O6 -177°; O4-C5-O6-C7 91°; C5-O6-C7-O8 -64°; O6-C7-O8-C9 -64° | 1.73 |
| 5 | C1-C2-O4-C5 -176°; C2-O4-C5-O6 166°; O4-C5-O6-C7 -68°; C5-O6-C7-O8 -66°; O6-C7-O8-C9 157° | 1.84 |

CC(=O)NCSSCS

| conformer | shape | relative energy (kcal/mol) |
| --- | --- | --- |
| 1 | C1-C2-N4-C5 167°; C2-N4-C5-S6 -94°; N4-C5-S6-S7 44°; C5-S6-S7-C8 77°; S6-S7-C8-S9 -162° | 0.00 |
| 2 | C1-C2-N4-C5 168°; C2-N4-C5-S6 -98°; N4-C5-S6-S7 46°; C5-S6-S7-C8 76°; S6-S7-C8-S9 61° | 1.32 |
| 3 | C1-C2-N4-C5 169°; C2-N4-C5-S6 -85°; N4-C5-S6-S7 -86°; C5-S6-S7-C8 93°; S6-S7-C8-S9 -84° | 1.59 |
| 4 | C1-C2-N4-C5 169°; C2-N4-C5-S6 -97°; N4-C5-S6-S7 45°; C5-S6-S7-C8 76°; S6-S7-C8-S9 58° | 1.76 |
| 5 | C1-C2-N4-C5 -170°; C2-N4-C5-S6 83°; N4-C5-S6-S7 87°; C5-S6-S7-C8 -89°; S6-S7-C8-S9 93° | 2.71 |

COC(=O)c1noc(N[C@H]2CC[C@H]3NC[C@H](F)[C@@]3(C(N)=O)O2)n1

| conformer | shape | relative energy (kcal/mol) |
| --- | --- | --- |
| 1 | C1-O2-C3-O4 0°; O2-C3-C5-N6 2°; O7-C8-N9-C10 169°; C8-N9-C10-C11 176°; C16-C18-C19-N20 89°; N9 on C10 equatorial; N14 on C13 axial; C16 on C18 equatorial; C19 on C18 axial; hydrogen bond N20-H···N23 2.14 Å | 0.00 |
| 2 | C1-O2-C3-O4 -1°; O2-C3-C5-N6 -18°; O7-C8-N9-C10 -165°; C8-N9-C10-C11 -70°; C16-C18-C19-N20 -55°; N9 on C10 equatorial; N14 on C13 axial; C16 on C18 equatorial; C19 on C18 axial | 3.21 |
| 3 | C1-O2-C3-O4 0°; O2-C3-C5-N6 -171°; O7-C8-N9-C10 168°; C8-N9-C10-C11 175°; C16-C18-C19-N20 101°; hydrogen bond N20-H···N23 2.12 Å | 5.59 |
| 4 | C1-O2-C3-O4 0°; O2-C3-C5-N6 -175°; O7-C8-N9-C10 -26°; C8-N9-C10-C11 171°; C16-C18-C19-N20 -58°; N9 on C10 equatorial; N14 on C13 axial; C16 on C18 equatorial; C19 on C18 axial | 7.73 |
| 5 | C1-O2-C3-O4 0°; O2-C3-C5-N6 179°; O7-C8-N9-C10 -162°; C8-N9-C10-C11 -61°; C16-C18-C19-N20 -72° | 9.17 |